Isomers (calculated, isolated molecules, 298.15 K, ±1 kJ/mol)

C13H10N8O3

{"isomer": "CC(=O)Nc1nnc(/C=N/c2nnon2)c(Oc2ccccc2)n1", "relative_enthalpy_kj_per_mol": 0}
{"isomer": "CC(=O)Nc1nnc(/C=N\\c2nnon2)c(Oc2ccccc2)n1", "relative_enthalpy_kj_per_mol": 11}

C11H11NOS

{"isomer": "N#CC[C@H]1CC[C@H](c2cccs2)C1=O", "relative_enthalpy_kj_per_mol": 0}
{"isomer": "N#CC[C@H]1CC[C@@H](c2cccs2)C1=O", "relative_enthalpy_kj_per_mol": 2}

C9H14O

{"isomer": "C=CC[C@H]1C[C@@H]1CC(C)=O", "relative_enthalpy_kj_per_mol": 0}
{"isomer": "C=CC[C@H]1C[C@H]1CC(C)=O", "relative_enthalpy_kj_per_mol": 4}

C11H14ClN

{"isomer": "Cl[C@H]1CCC[C@H](c2ccccc2)N1", "relative_enthalpy_kj_per_mol": 0}
{"isomer": "Cl[C@H]1CCC[C@@H](c2ccccc2)N1", "relative_enthalpy_kj_per_mol": 18}